## Bond dissociation enthalpies, computed (gas phase, 298.15 K, some bonds left out, ±0.5 kcal/mol)

### OCc1cccc(S)c1

bond	radicals formed	bond dissociation enthalpy (kcal/mol)
C-H	OCc1cc[c]c(S)c1 + hydrogen atom, [H]	113.6
C-H	OCc1[c]c(S)ccc1 + hydrogen atom, [H]	113.6
C-H	OCc1[c]ccc(S)c1 + hydrogen atom, [H]	113.4
C-H	OCc1c[c]cc(S)c1 + hydrogen atom, [H]	112.6
O-H	[O]Cc1cccc(S)c1 + hydrogen atom, [H]	105.0
C-C	[CH2]O + Sc1c[c]ccc1	99.2
C-S	OCc1c[c]ccc1 + sulfanyl radical, [SH]	87.7
C-H	O[CH]c1cccc(S)c1 + hydrogen atom, [H]	83.1
C-O	hydroxyl radical, [OH] + [CH2]c1cccc(S)c1	81.5
S-H	OCc1cccc([S])c1 + hydrogen atom, [H]	80.5

### C#CCc1ccncc1

bond	radicals formed	bond dissociation enthalpy (kcal/mol)
C-H	[C]#CCc1ccncc1 + hydrogen atom, [H]	132.8
C-H	C#CCc1[c]cncc1 + hydrogen atom, [H]	113.4
C-C	[C]#C + [CH2]c1ccncc1	112.1
C-H	C#CCc1c[c]ncc1 + hydrogen atom, [H]	106.7
C-C	C#C[CH2] + [c]1ccncc1	90.0
C-H	C#C[CH]c1ccncc1 + hydrogen atom, [H]	79.6

### O=CC(CO)CO

bond	radicals formed	bond dissociation enthalpy (kcal/mol)
O-H	[O]CC(C=O)CO + hydrogen atom, [H]	107.7
C-O	[CH2]C(C=O)CO + hydroxyl radical, [OH]	96.0
C-H	O=CC([CH]O)CO + hydrogen atom, [H]	92.9
C-H	O=C[C](CO)CO + hydrogen atom, [H]	92.0
C-H	O=[C]C(CO)CO + hydrogen atom, [H]	90.8
C-C	formyl radical, [CH]=O + OC[CH]CO	86.0
C-C	O=C[CH]CO + [CH2]O	80.3

### O=[N+]([O-])Cc1nnno1

bond	radicals formed	bond dissociation enthalpy (kcal/mol)
C-H	O=[N+]([O-])[CH]c1nnno1 + hydrogen atom, [H]	93.7
C-N	O=[N+][O-] + [CH2]c1nnno1	43.7

### C=CC(=O)CC1CO1

bond	radicals formed	bond dissociation enthalpy (kcal/mol)
C-H	[CH]=CC(=O)CC1CO1 + hydrogen atom, [H]	110.8
C-H	C=[C]C(=O)CC1CO1 + hydrogen atom, [H]	108.3
C-H	C=CC(=O)CC1[CH]O1 + hydrogen atom, [H]	103.8
C-H	C=CC(=O)C[C]1CO1 + hydrogen atom, [H]	102.4
C-C	vinyl radical, [CH]=C + O=[C]CC1CO1	95.7
C-H	C=CC(=O)[CH]C1CO1 + hydrogen atom, [H]	90.2
C-C	[CH2]C(=O)C=C + [CH]1CO1	90.1
C-C	C=C[C]=O + [CH2]C1CO1	80.8

### COCSCSC

bond	radicals formed	bond dissociation enthalpy (kcal/mol)
C-H	[CH2]OCSCSC + hydrogen atom, [H]	97.3
C-H	[CH2]SCSCOC + hydrogen atom, [H]	93.4
C-H	CO[CH]SCSC + hydrogen atom, [H]	92.2
C-H	COCS[CH]SC + hydrogen atom, [H]	89.7
C-O	methyl radical, [CH3] + CSCSC[O]	81.5
C-O	methoxy radical, C[O] + [CH2]SCSC	78.4
C-S	COCSC[S] + methyl radical, [CH3]	72.6
C-S	[CH2]OC + CSC[S]	70.7
C-S	COC[S] + [CH2]SC	66.0
C-S	[CH2]SCOC + C[S]	65.8

### C#CC1CC(CN)CO1

bond	radicals formed	bond dissociation enthalpy (kcal/mol)
C-H	[C]#CC1CC(CN)CO1 + hydrogen atom, [H]	132.5
C-C	[C]#C + NCC1C[CH]OC1	118.1
N-H	C#CC1CC(C[NH])CO1 + hydrogen atom, [H]	99.9
C-H	C#CC1[CH]C(CN)CO1 + hydrogen atom, [H]	99.7
C-H	C#CC1C[C](CN)CO1 + hydrogen atom, [H]	97.1
C-H	C#CC1CC(CN)[CH]O1 + hydrogen atom, [H]	94.4
C-H	C#CC1CC([CH]N)CO1 + hydrogen atom, [H]	91.4
C-N	C#CC1CC([CH2])CO1 + amino radical, [NH2]	85.9
C-H	C#C[C]1CC(CN)CO1 + hydrogen atom, [H]	82.4
C-C	C#CC1C[CH]CO1 + [CH2]N	80.8